Calculated positions (Å), relaxed molecules. Atoms in the order of the SMILES, hydrogens last

19
C5H10N2O2
N -0.402 0.044 2.127
C 0.712 0.681 1.441
C 0.209 1.358 0.175
N -0.377 0.436 -0.778
C -1.722 0.267 -0.882
O -2.243 -0.552 -1.614
C 0.450 -0.442 -1.559
C 0.568 -1.846 -1.008
O 0.153 -2.198 0.067
H -0.151 -0.173 3.081
H -0.607 -0.837 1.672
H 1.132 1.454 2.086
H 1.526 -0.009 1.190
H -0.564 2.075 0.449
H 1.020 1.900 -0.315
H -2.290 0.958 -0.247
H 0.042 -0.531 -2.568
H 1.457 -0.026 -1.642
H 1.086 -2.556 -1.676

Bonds of each atom but hydrogen, with their lengths:
N1: C2 1.455, H10 1.010, H11 1.013
C2: N1 1.455, C3 1.521, H12 1.091, H13 1.096
C3: C2 1.521, N4 1.450, H14 1.089, H15 1.092
N4: C3 1.450, C5 1.360, C7 1.437
C5: N4 1.360, O6 1.216, H16 1.097
O6: C5 1.216
C7: N4 1.437, C8 1.513, H17 1.092, H18 1.093
C8: C7 1.513, O9 1.205, H19 1.104
O9: C8 1.205

Double bonds: C5=O6, C8=O9

SMILES: NCCN(C=O)CC=O

---

21
C5H12NO2P
C 0.408 2.714 -0.874
N 0.838 1.338 -0.630
C -0.130 0.570 0.145
C -1.191 -0.005 -0.774
O -2.263 -0.396 -0.394
O -0.805 -0.094 -2.054
P 0.770 -0.784 1.077
C -0.596 -1.415 2.119
C 0.847 -2.118 -0.181
H 0.217 3.266 0.052
H 1.171 3.235 -1.447
H -0.510 2.705 -1.460
H 1.733 1.331 -0.159
H -0.643 1.165 0.909
H 0.080 0.323 -2.076
H -1.482 -1.644 1.530
H -0.243 -2.314 2.624
H -0.849 -0.677 2.878
H 1.492 -1.818 -1.005
H 1.293 -2.991 0.292
H -0.135 -2.388 -0.569

Bonds of each atom but hydrogen, with their lengths:
C1: N2 1.462, H10 1.095, H11 1.087, H12 1.089
N2: C1 1.462, C3 1.459, H13 1.011
C3: N2 1.459, C4 1.517, P7 1.874, H14 1.096
C4: C3 1.517, O5 1.203, O6 1.340
O5: C4 1.203
O6: C4 1.340, H15 0.979
P7: C3 1.874, C8 1.830, C9 1.835
C8: P7 1.830, H16 1.088, H17 1.090, H18 1.088
C9: P7 1.835, H19 1.089, H20 1.088, H21 1.090

Double bond: C4=O5

SMILES: CN[C@@H](C(=O)O)P(C)C

---

18
C7H7BrO2S
C -0.471 -2.609 0.450
S -0.062 -1.252 1.506
O -1.194 -0.993 2.343
O 1.228 -1.514 2.072
C 0.106 0.101 0.381
C 1.357 0.394 -0.150
C 1.477 1.455 -1.040
C 0.362 2.208 -1.390
C -0.876 1.897 -0.838
Br -2.380 2.935 -1.301
C -1.024 0.845 0.054
H 0.338 -2.766 -0.257
H -0.581 -3.471 1.104
H -1.406 -2.394 -0.058
H 2.214 -0.190 0.152
H 2.442 1.704 -1.458
H 0.449 3.035 -2.080
H -1.978 0.617 0.506

Bonds of each atom but hydrogen, with their lengths:
C1: S2 1.767, H12 1.086, H13 1.088, H14 1.086
S2: C1 1.767, O3 1.431, O4 1.433, C5 1.768
O3: S2 1.431
O4: S2 1.433
C5: S2 1.768, C6 1.390, C11 1.392
C6: C5 1.390, C7 1.390, H15 1.080
C7: C6 1.390, C8 1.390, H16 1.081
C8: C7 1.390, C9 1.391, H17 1.081
C9: C8 1.391, Br10 1.885, C11 1.387
Br10: C9 1.885
C11: C5 1.392, C9 1.387, H18 1.080

Double bonds: S2=O3, S2=O4
Aromatic bonds: C5:C6, C5:C11, C6:C7, C7:C8, C8:C9, C9:C11

SMILES: CS(=O)(=O)c1cccc(Br)c1

---

22
C9H10O3
C 3.093 -1.613 2.639
C 2.484 -1.665 1.600
C 1.735 -1.650 0.349
C 0.620 -0.600 0.377
O 1.127 0.666 0.701
O -0.301 -1.044 1.335
C -0.019 -0.466 -1.008
C -1.060 0.590 -1.074
C -1.159 1.754 -1.759
C -2.405 2.350 -1.374
C -2.967 1.506 -0.481
O -2.165 0.419 -0.283
H 3.631 -1.595 3.555
H 1.292 -2.629 0.165
H 2.411 -1.417 -0.474
H 1.581 0.576 1.547
H -1.075 -0.473 1.283
H -0.442 -1.436 -1.275
H 0.755 -0.217 -1.731
H -0.429 2.143 -2.445
H -2.821 3.281 -1.719
H -3.885 1.519 0.075

Bonds of each atom but hydrogen, with their lengths:
C1: C2 1.205, H13 1.062
C2: C1 1.205, C3 1.458
C3: C2 1.458, C4 1.532, H14 1.090, H15 1.090
C4: C3 1.532, O5 1.402, O6 1.401, C7 1.531
O5: C4 1.402, H16 0.964
O6: C4 1.401, H17 0.963
C7: C4 1.531, C8 1.484, H18 1.091, H19 1.088
C8: C7 1.484, C9 1.354, O12 1.370
C9: C8 1.354, C10 1.434, H20 1.075
C10: C9 1.434, C11 1.351, H21 1.076
C11: C10 1.351, O12 1.365, H22 1.073
O12: C8 1.370, C11 1.365

Triple bond: C1#C2
Aromatic bonds: C8:C9, C8:O12, C9:C10, C10:C11, C11:O12

SMILES: C#CCC(O)(O)Cc1ccco1